Conformers, computed (isolated molecules, atoms numbered as in the SMILES, hydrogens last, machine-learned potential, ±0.1 kcal/mol)

COc1cccc(C(=O)CC(F)(F)F)c1:

| conformer | shape | energy above the lowest (kcal/mol) |
| --- | --- | --- |
| 1 | C1-O2-C3-C4 -179°; C6-C7-C8-O9 179°; C7-C8-C10-C11 -180°; C8-C10-C11-F12 61° | 0.00 |
| 2 | C1-O2-C3-C4 -180°; C6-C7-C8-O9 -180°; C7-C8-C10-C11 -89°; C8-C10-C11-F12 -58° | 0.18 |
| 3 | C1-O2-C3-C4 -179°; C6-C7-C8-O9 -177°; C7-C8-C10-C11 87°; C8-C10-C11-F12 -65° | 0.18 |
| 4 | C1-O2-C3-C4 0°; C6-C7-C8-O9 0°; C7-C8-C10-C11 180°; C8-C10-C11-F12 -61° | 0.85 |

C[C@]1(B(O)O)c2n[nH]nc2O[C@H]1C(=O)O:

| conformer | shape | energy above the lowest (kcal/mol) |
| --- | --- | --- |
| 1 | C1-C2-B3-O4 -10°; C2-B3-O4-H19 6°; C2-B3-O5-H20 -178°; O11-C12-C13-O14 176°; C12-C13-O15-H23 7° | 0.00 |
| 2 | C1-C2-B3-O4 -99°; C2-B3-O4-H19 -5°; C2-B3-O5-H20 7°; O11-C12-C13-O14 -176°; C12-C13-O15-H23 0°; hydrogen bond O4-H···N7 2.26 Å; hydrogen bond O5-H···O14 1.93 Å | 0.27 |
| 3 | C1-C2-B3-O4 177°; C2-B3-O4-H19 -176°; C2-B3-O5-H20 -180°; O11-C12-C13-O14 176°; C12-C13-O15-H23 5° | 1.89 |
| 4 | C1-C2-B3-O4 163°; C2-B3-O4-H19 -3°; C2-B3-O5-H20 2°; O11-C12-C13-O14 7°; C12-C13-O15-H23 -178° | 3.86 |

COCOC(=O)COS(C)(=O)=O:

| conformer | shape | energy above the lowest (kcal/mol) |
| --- | --- | --- |
| 1 | C1-O2-C3-O4 77°; O2-C3-O4-C5 -106°; C3-O4-C5-O6 -6°; O4-C5-C7-O8 -18°; C5-C7-O8-S9 -74° | 0.00 |
| 2 | C1-O2-C3-O4 71°; O2-C3-O4-C5 178°; C3-O4-C5-O6 0°; O4-C5-C7-O8 -178°; C5-C7-O8-S9 79° | 0.18 |
| 3 | C1-O2-C3-O4 71°; O2-C3-O4-C5 -176°; C3-O4-C5-O6 -1°; O4-C5-C7-O8 -173°; C5-C7-O8-S9 76° | 0.20 |
| 4 | C1-O2-C3-O4 -71°; O2-C3-O4-C5 -176°; C3-O4-C5-O6 -2°; O4-C5-C7-O8 180°; C5-C7-O8-S9 80° | 0.50 |
| 5 | C1-O2-C3-O4 -73°; O2-C3-O4-C5 -179°; C3-O4-C5-O6 -5°; O4-C5-C7-O8 -14°; C5-C7-O8-S9 -75° | 1.64 |

CSCS(=O)(=O)NC[N+](=O)[O-]:

| conformer | shape | energy above the lowest (kcal/mol) |
| --- | --- | --- |
| 1 | C1-S2-C3-S4 -81°; S2-C3-S4-O5 53°; C3-S4-N7-C8 104°; S4-N7-C8-N9 77°; N7-C8-N9-O10 17° | 0.00 |
| 2 | C1-S2-C3-S4 80°; S2-C3-S4-O5 169°; C3-S4-N7-C8 77°; S4-N7-C8-N9 -87°; N7-C8-N9-O10 -76° | 0.72 |
| 3 | C1-S2-C3-S4 81°; S2-C3-S4-O5 -53°; C3-S4-N7-C8 115°; S4-N7-C8-N9 77°; N7-C8-N9-O10 11° | 1.12 |
| 4 | C1-S2-C3-S4 83°; S2-C3-S4-O5 69°; C3-S4-N7-C8 86°; S4-N7-C8-N9 -91°; N7-C8-N9-O10 175° | 1.34 |
| 5 | C1-S2-C3-S4 81°; S2-C3-S4-O5 69°; C3-S4-N7-C8 -112°; S4-N7-C8-N9 -78°; N7-C8-N9-O10 -13° | 2.57 |

CCOC[C@]1([N+](=O)[O-])C[C@H](C(=O)O)[C@H](OC(F)(F)F)N1:

| conformer | shape | energy above the lowest (kcal/mol) |
| --- | --- | --- |
| 1 | C1-C2-O3-C4 180°; C2-O3-C4-C5 -174°; O3-C4-C5-N6 63°; C4-C5-N6-O7 -139°; C9-C10-C11-O12 6° | 0.00 |
| 2 | C1-C2-O3-C4 169°; C2-O3-C4-C5 89°; O3-C4-C5-N6 -77°; C4-C5-N6-O7 130°; C9-C10-C11-O12 5° | 0.32 |
| 3 | C1-C2-O3-C4 177°; C2-O3-C4-C5 -114°; O3-C4-C5-N6 -67°; C4-C5-N6-O7 125°; C9-C10-C11-O12 -5° | 0.67 |
| 4 | C1-C2-O3-C4 -178°; C2-O3-C4-C5 177°; O3-C4-C5-N6 180°; C4-C5-N6-O7 -165°; C9-C10-C11-O12 -170° | 1.90 |
| 5 | C1-C2-O3-C4 74°; C2-O3-C4-C5 179°; O3-C4-C5-N6 -175°; C4-C5-N6-O7 174°; C9-C10-C11-O12 6° | 1.98 |

CCOC[C@]1([N+](=O)[O-])C[C@H](C(=O)O)[C@@H](OC(F)(F)F)N1:

| conformer | shape | energy above the lowest (kcal/mol) |
| --- | --- | --- |
| 1 | C1-C2-O3-C4 179°; C2-O3-C4-C5 178°; O3-C4-C5-N6 -63°; C4-C5-N6-O7 -67°; C9-C10-C11-O12 6° | 0.00 |
| 2 | C1-C2-O3-C4 70°; C2-O3-C4-C5 168°; O3-C4-C5-N6 -62°; C4-C5-N6-O7 -67°; C9-C10-C11-O12 -138° | 2.73 |
| 3 | C1-C2-O3-C4 180°; C2-O3-C4-C5 -171°; O3-C4-C5-N6 60°; C4-C5-N6-O7 61°; C9-C10-C11-O12 -110° | 2.81 |
| 4 | C1-C2-O3-C4 -179°; C2-O3-C4-C5 176°; O3-C4-C5-N6 -63°; C4-C5-N6-O7 -69°; C9-C10-C11-O12 -105° | 3.36 |
| 5 | C1-C2-O3-C4 -180°; C2-O3-C4-C5 177°; O3-C4-C5-N6 172°; C4-C5-N6-O7 -104°; C9-C10-C11-O12 -118° | 4.36 |